Bond lengths and angles (computed, isolated molecules, atoms numbered as in the SMILES, hydrogens last)

CON1CC[C@@H](F)CC1=O:

bond: length (Å)
C1-O2: 1.424
O2-N3: 1.397
N3-C4: 1.456
C4-C5: 1.517
C5-C6: 1.511
C6-F7: 1.396
C6-C8: 1.510
C8-C9: 1.518
C9=O10: 1.211
C9-N3: 1.381

angle: value (degrees)
C1-O2-N3: 109.6
O2-N3-C4: 109.7
O2-N3-C9: 114.3
C4-N3-C9: 122.8
N3-C4-C5: 110.4
C4-C5-C6: 110.1
C5-C6-F7: 108.1
C5-C6-C8: 111.2
F7-C6-C8: 108.3
C6-C8-C9: 114.6
C8-C9-O10: 121.9
C8-C9-N3: 115.1
O10-C9-N3: 122.7

CC(=O)NC[Si](C)(C)c1cc(Br)c(C)c(NO)c1C(F)F:

bond: length (Å)
C1-C2: 1.506
C2=O3: 1.224
C2-N4: 1.352
N4-C5: 1.459
C5-Si6: 1.903
Si6-C7: 1.868
Si6-C8: 1.863
Si6-C9: 1.884
C9:C10: 1.395
C10:C11: 1.389
C11-Br12: 1.896
C11:C13: 1.390
C13-C14: 1.498
C13:C15: 1.407
C15-N16: 1.416
N16-O17: 1.439
C15:C18: 1.402
C18-C19: 1.503
C19-F20: 1.370
C19-F21: 1.368
C18:C9: 1.406

angle: value (degrees)
C1-C2-O3: 122.1
C1-C2-N4: 116.5
O3-C2-N4: 121.4
C2-N4-C5: 120.2
N4-C5-Si6: 113.9
C5-Si6-C7: 107.0
C5-Si6-C8: 113.1
C5-Si6-C9: 107.8
C7-Si6-C8: 107.9
C7-Si6-C9: 109.3
C8-Si6-C9: 111.6
Si6-C9-C10: 117.5
Si6-C9-C18: 124.7
C10-C9-C18: 117.7

NCCC#CF:

bond: length (Å)
N1-C2: 1.453
C2-C3: 1.534
C3-C4: 1.464
C4#C5: 1.198
C5-F6: 1.282

angle: value (degrees)
N1-C2-C3: 115.5
C2-C3-C4: 112.0
C3-C4-C5: 177.4
C4-C5-F6: 178.8

CC(=O)N[C@@]1(C)CC[C@@H]2CC[C@@H](C=O)[C@@]23CCSC[C@H]31:

bond: length (Å)
C1-C2: 1.512
C2=O3: 1.221
C2-N4: 1.359
N4-C5: 1.467
C5-C6: 1.533
C5-C7: 1.533
C7-C8: 1.517
C8-C9: 1.522
C9-C10: 1.544
C10-C11: 1.540
C11-C12: 1.550
C12-C13: 1.510
C13=O14: 1.208
C12-C15: 1.551
C15-C16: 1.535
C16-C17: 1.520
C17-S18: 1.807
S18-C19: 1.813
C19-C20: 1.539
C20-C5: 1.555
C15-C9: 1.546
C20-C15: 1.563

angle: value (degrees)
C1-C2-O3: 121.3
C1-C2-N4: 114.4
O3-C2-N4: 124.3
C2-N4-C5: 125.0
N4-C5-C6: 109.3
N4-C5-C7: 110.7
N4-C5-C20: 110.1
C6-C5-C7: 107.9
C6-C5-C20: 110.1
C7-C5-C20: 108.6
C5-C7-C8: 112.8
C7-C8-C9: 112.0
C8-C9-C10: 114.1
C8-C9-C15: 113.6

CC(=O)N[C@@]1(C)CC[C@@H]2CC[C@@H](C=O)[C@]23CCSC[C@@H]31:

bond: length (Å)
C1-C2: 1.511
C2=O3: 1.222
C2-N4: 1.359
N4-C5: 1.474
C5-C6: 1.528
C5-C7: 1.543
C7-C8: 1.527
C8-C9: 1.513
C9-C10: 1.521
C10-C11: 1.545
C11-C12: 1.557
C12-C13: 1.506
C13=O14: 1.209
C12-C15: 1.560
C15-C16: 1.540
C16-C17: 1.525
C17-S18: 1.803
S18-C19: 1.812
C19-C20: 1.530
C20-C5: 1.567
C15-C9: 1.538
C20-C15: 1.541

angle: value (degrees)
C1-C2-O3: 121.2
C1-C2-N4: 115.2
O3-C2-N4: 123.6
C2-N4-C5: 126.5
N4-C5-C6: 104.2
N4-C5-C7: 108.3
N4-C5-C20: 107.1
C6-C5-C7: 108.3
C6-C5-C20: 116.3
C7-C5-C20: 112.1
C5-C7-C8: 113.7
C7-C8-C9: 107.1
C8-C9-C10: 120.9
C8-C9-C15: 113.0